Calculated reaction energies (isolated molecules, 298.15 K, ±0.6 to 1.3 kcal/mol)

reaction: type | ΔH (kcal/mol)
COC1(C(=O)Nc2cnc(C(=O)[N+](=O)[O-])c(NC(C)=O)n2)CCC1 + ClCl ⇌ COC1(C(=O)Nc2cnc(C(=O)[N+](=O)[O-])c(NC(=O)CCl)n2)CCC1 + Cl: chlorination of a saturated carbon | -23.5
COC1(C(=O)Nc2cnc(C(=O)[N+](=O)[O-])c(NC(C)=O)n2)CCC1 + ClCl ⇌ COC1(C(=O)Nc2nc(NC(C)=O)c(C(=O)[N+](=O)[O-])nc2Cl)CCC1 + Cl: chlorination of the aromatic ring | -21.9
COC1(C(=O)Nc2cnc(C(=O)[N+](=O)[O-])c(NC(C)=O)n2)CCC1 + C ⇌ COC1(C(=O)Nc2cnc(C)c(NC(C)=O)n2)CCC1 + O=C[N+](=O)[O-]: exchange of groups with methane | 8.4
COC1(C(=O)Nc2cnc(C(=O)[N+](=O)[O-])c(NC(C)=O)n2)CCC1 + [H][H] ⇌ CCC(C)(OC)C(=O)Nc1cnc(C(=O)[N+](=O)[O-])c(NC(C)=O)n1: opening of the four-membered ring with hydrogen | -34.0
COC1(C(=O)Nc2cnc(C(=O)[N+](=O)[O-])c(NC(C)=O)n2)CCC1 + [H][H] ⇌ CCCC(OC)C(=O)Nc1cnc(C(=O)[N+](=O)[O-])c(NC(C)=O)n1: opening of the four-membered ring with hydrogen | -29.7
COC1(C(=O)Nc2cnc(C(=O)[N+](=O)[O-])c(NC(C)=O)n2)CCC1 + O ⇌ CC(=O)O + COC1(C(=O)Nc2cnc(C(=O)[N+](=O)[O-])c(N)n2)CCC1: hydrolysis of the C(=O)-N bond | -5.9
COC1(C(=O)Nc2cnc(C(=O)[N+](=O)[O-])c(NC(C)=O)n2)CCC1 + 3 [H][H] ⇌ COC1(C(=O)Nc2cnc(C(N)=O)c(NC(C)=O)n2)CCC1 + 2 O: reduction of the nitro group with hydrogen | -132.2
COC1(C(=O)Nc2nnc(NN)[nH]2)Cc2nsnc2CO1 + C ⇌ COC1(C)Cc2nsnc2CO1 + NNc1nnc(NC=O)[nH]1: exchange of groups with methane | 6.0
COC1(C(=O)Nc2nnc(NN)[nH]2)Cc2nsnc2CO1 + ClCl ⇌ NNc1nnc(NC(=O)C2(OCCl)Cc3nsnc3CO2)[nH]1 + Cl: chlorination of a saturated carbon | -28.9
COC1(C(=O)Nc2nnc(NN)[nH]2)Cc2nsnc2CO1 + ClCl ⇌ COC1(C(=O)Nc2nnc(NN)[nH]2)OCc2nsnc2C1Cl + Cl: chlorination of a saturated carbon | -26.2
COC1(C(=O)Nc2nnc(NN)[nH]2)Cc2nsnc2CO1 + O ⇌ COC1(C(=O)O)Cc2nsnc2CO1 + NNc1nnc(N)[nH]1: hydrolysis of the C(=O)-N bond | 11.0
COC1(C(=O)Oc2cccc(OC(F)(F)F)c2)CC2NCCC2N1 + C ⇌ COC1(C)CC2NCCC2N1 + O=COc1cccc(OC(F)(F)F)c1: exchange of groups with methane | 8.7
COC1(C(=O)Oc2cccc(OC(F)(F)F)c2)CC2NCCC2N1 + ClCl ⇌ COC1(C(=O)Oc2cccc(OC(F)(F)F)c2)CC2NCC(Cl)C2N1 + Cl: chlorination of a saturated carbon | -30.4
COC1(C(=O)Oc2cccc(OC(F)(F)F)c2)CC2NCCC2N1 + ClCl ⇌ O=C(Oc1cccc(OC(F)(F)F)c1)C1(OCCl)CC2NCCC2N1 + Cl: chlorination of a saturated carbon | -31.1
COC1(C(=O)Oc2cccc(OC(F)(F)F)c2)CC2NCCC2N1 + O[N+](=O)[O-] ⇌ COC1(C(=O)Oc2cc(OC(F)(F)F)cc([N+](=O)[O-])c2)CC2NCCC2N1 + O: nitration of the aromatic ring with nitric acid | -26.0
COC1(C(=O)Oc2cccc(OC(F)(F)F)c2)CC2NCCC2N1 + O ⇌ COC1(C(=O)O)CC2NCCC2N1 + Oc1cccc(OC(F)(F)F)c1: hydrolysis of the C(=O)-O bond | -2.0
COC1(C(=O)Oc2cccc(OC(F)(F)F)c2)CC2NCCC2N1 + O[N+](=O)[O-] ⇌ COC1(C(=O)Oc2ccc([N+](=O)[O-])c(OC(F)(F)F)c2)CC2NCCC2N1 + O: nitration of the aromatic ring with nitric acid | -20.1
COC1(C(=O)Oc2cccc(OC(F)(F)F)c2)CC2NCCC2N1 + ClCl ⇌ COC1(C(=O)Oc2cc(OC(F)(F)F)ccc2Cl)CC2NCCC2N1 + Cl: chlorination of the aromatic ring | -26.9
COC1(C(=O)Oc2cccc(OC(F)(F)F)c2)CC2NCCC2N1 + ClCl ⇌ COC1(C(=O)Oc2cccc(OC(F)(F)F)c2Cl)CC2NCCC2N1 + Cl: chlorination of the aromatic ring | -25.4
COC1(C(C)C)CCC1 + [H][H] ⇌ CCC(C)(OC)C(C)C: opening of the four-membered ring with hydrogen | -32.6
COC1(C(C)C)CCC1 + ClCl ⇌ COC1(C(C)(C)Cl)CCC1 + Cl: chlorination of a saturated carbon | -32.1
COC1(C(C)C)CCC1 + ClCl ⇌ COC1(C(C)C)CCC1Cl + Cl: chlorination of a saturated carbon | -29.6
COC1(C(C)C)CCC1 + C ⇌ CC + CCC1(OC)CCC1: exchange of groups with methane | 2.7
COC1(C(C)C)CCC1 + [H][H] ⇌ CCCC(OC)C(C)C: opening of the four-membered ring with hydrogen | -31.4
COC1(C(F)(F)F)CO1 + O ⇌ COC(O)(CO)C(F)(F)F: opening of the epoxide with water | -26.8
COC1(C(F)(F)F)CO1 + ClCl ⇌ FC(F)(F)C1(OCCl)CO1 + Cl: chlorination of a saturated carbon | -28.1
COC1(C(F)(F)F)CO1 + ClCl ⇌ COC1(C(F)(F)F)OC1Cl + Cl: chlorination of a saturated carbon | -27.6
COC1(C(F)(F)F)CO1 + C ⇌ COC1(C)CO1 + FC(F)F: exchange of groups with methane | 1.1